# Calculated enthalpies of isomers (gas phase, 298.15 K, ±1 kJ/mol)

## C11H13OP

isomer	ΔH relative to the lowest isomer listed (kJ/mol)
CP(C)/C=C\c1cccc(C=O)c1	8.6
CP(C)/C=C/c1cccc(C=O)c1	0.0

## C7H9NS

isomer	ΔH relative to the lowest isomer listed (kJ/mol)
C#CCCSCCC#N	208.0
C=CS[C@H](C=C)CC#N	158.6
CSC1=CCC[C@H]1C#N	79.4
C=Cc1csc(CC)n1	43.4
CCSc1cccnc1	29.0
CSCc1ccncc1	25.1
SCCc1ccncc1	17.5
c1cc2c([nH]1)CCCS2	14.7
CCc1cncc(S)c1	14.6
CCc1ccncc1S	10.0
CSc1ccnc(C)c1	5.7
CCc1cccnc1S	0.0

## C7H13NO3

isomer	ΔH relative to the lowest isomer listed (kJ/mol)
CO[C@@H]1CC[C@@H]([N+](=O)[O-])CC1	0.5
CO[C@@H]1CC[C@H]([N+](=O)[O-])CC1	0.0